## Acidities (computed, isolated molecules, 298.15 K, ±0.6 kcal/mol)

### CC(=O)ON1CCC(C(F)(F)F)CC1=O

| ion formed | atom | deprotonation enthalpy (kcal/mol) |
| --- | --- | --- |
| CC(=O)ON1CCC(C(F)(F)F)[CH-]C1=O | C | 353.9 |
| [CH2-]C(=O)ON1CCC(C(F)(F)F)CC1=O | C | 358.3 |

### O=C(Cc1ccccc1)C1CO1

| ion formed | atom | deprotonation enthalpy (kcal/mol) |
| --- | --- | --- |
| O=C([CH-]c1ccccc1)C1CO1 | C | 344.6 |
| O=C(Cc1ccccc1)[C-]1CO1 | C | 373.5 |